**Electron affinities of radicals (calculated, gas phase, 298.15 K, ±3 kJ/mol)**

radical	anion	electron affinity (kJ/mol)
COC(=O)[CH]NC(=O)NCCc1ccccc1	COC(=O)[CH-]NC(=O)NCCc1ccccc1	185.9
[CH2]C(=O)c1nc2ccc(OC)cc2[nH]1	[CH2-]C(=O)c1nc2ccc(OC)cc2[nH]1	230.9
COC(=O)c1cccc2ccc([S])cc12	COC(=O)c1cccc2ccc([S-])cc12	252.9
COC(=O)CNC(=O)[N]CCc1ccccc1	COC(=O)CNC(=O)[N-]CCc1ccccc1	263.0
CCc1cccc2c1[N]C(C(=O)OC)=C2	CCc1cccc2cc(C(=O)OC)[n-]c12	275.3
COC(=O)C[N]C(=O)NCCc1ccccc1	COC(=O)C[N-]C(=O)NCCc1ccccc1	278.8
COc1ccc2c(c1)[N]C(C(C)=O)=N2	COc1ccc2nc(C(C)=O)[n-]c2c1	318.5
FC(F)(F)C1=C[N]c2cc(Br)ccc21	FC(F)(F)c1c[n-]c2cc(Br)ccc12	327.0